Geometry, computed (gas phase, Å, at the energy minimum):

**C=C[C@H](O)/C=C\C(=O)F, C6H7FO2**

Rotational constants (GHz): 3.424, 0.868, 0.788

16
C=C[C@H](O)/C=C\C(=O)F C6H7FO2
C 1.235 2.095 -0.711
C 0.981 0.938 -0.105
C 0.225 -0.199 -0.747
O -0.005 -0.002 -2.131
C -1.139 -0.298 -0.131
C -1.484 -0.932 0.995
C -0.523 -1.670 1.818
O 0.662 -1.710 1.736
F -1.156 -2.372 2.781
H 1.783 2.876 -0.204
H 0.898 2.289 -1.719
H 1.310 0.753 0.910
H 0.777 -1.125 -0.572
H 0.849 0.062 -2.564
H -1.905 0.228 -0.689
H -2.508 -0.933 1.335

**C=C[C@H](O)/C=C/C(=O)c1ccc(OC)cc1, C13H14O3**

Rotational constants (GHz): 1.402, 0.185, 0.168

30
C=C[C@H](O)/C=C/C(=O)c1ccc(OC)cc1 C13H14O3
C -2.919 2.862 4.319
C -2.014 2.205 3.596
C -2.248 0.837 3.020
O -1.297 -0.091 3.525
C -2.146 0.868 1.530
C -1.235 0.199 0.822
C -1.222 0.307 -0.662
O -2.133 0.859 -1.258
C -0.074 -0.269 -1.411
C 1.093 -0.712 -0.795
C 2.160 -1.208 -1.542
C 2.052 -1.273 -2.927
O 3.021 -1.740 -3.749
C 4.223 -2.179 -3.143
C 0.882 -0.835 -3.559
C -0.160 -0.335 -2.809
H -2.716 3.844 4.719
H -3.892 2.432 4.520
H -1.040 2.636 3.394
H -3.264 0.520 3.285
H -1.315 -0.029 4.482
H -2.863 1.492 1.011
H -0.520 -0.430 1.328
H 1.201 -0.663 0.278
H 3.055 -1.532 -1.034
H 4.863 -2.509 -3.955
H 4.039 -3.012 -2.463
H 4.710 -1.367 -2.602
H 0.824 -0.896 -4.636
H -1.064 0.018 -3.283

**C=CCC(=O)/C=C/[C@H](O)C(F)F, C8H10F2O2**

Rotational constants (GHz): 1.612, 0.397, 0.350

22
C=CCC(=O)/C=C/[C@H](O)C(F)F C8H10F2O2
C 0.072 -1.708 3.019
C 1.143 -1.060 2.563
C 1.227 0.431 2.415
C 1.334 0.806 0.949
O 2.364 1.236 0.472
C 0.109 0.590 0.131
C 0.101 0.899 -1.166
C -1.081 0.717 -2.056
O -2.161 0.188 -1.323
C -0.741 -0.229 -3.196
F -1.844 -0.373 -3.983
F 0.235 0.304 -3.965
H -0.815 -1.173 3.335
H 0.057 -2.785 3.095
H 2.017 -1.621 2.253
H 0.332 0.891 2.837
H 2.108 0.826 2.919
H -0.771 0.186 0.611
H 0.999 1.299 -1.620
H -1.339 1.678 -2.517
H -2.912 0.114 -1.917
H -0.435 -1.216 -2.855